# Reaction enthalpies from bond strengths, calculated (gas phase, 298.15 K, bond dissociation enthalpies in kJ/mol, ±2 kJ/mol)

O=CC(CO)OP(=O)(O)O + Cl → O=P(O)(O)OC(Cl)CO + C=O
Broken: C-C in O=CC(CO)OP(=O)(O)O 350.6, Cl-H in Cl 431.1
Formed: C-Cl in O=P(O)(O)OC(Cl)CO 341.5, C-H in C=O 368.5
ΔH = 781.7 - 710.0 = 71.7 kJ/mol